Calculated geometry (gas phase, Å, at the energy minimum)

42
C12H21F4NO2S2
H -2.447 -0.502 3.330
H 0.019 -1.829 0.004
H -1.897 1.973 0.256
H 1.488 0.383 -0.628
O -0.414 -1.298 2.452
H 1.670 0.367 -3.183
F -0.392 3.101 2.183
C 2.704 -1.896 -0.031
H -1.828 2.487 -1.987
C 1.066 -0.397 -1.267
S -2.730 -0.570 0.445
C -0.207 -0.954 -0.610
H 0.150 -0.503 -3.210
H 0.875 -3.224 -1.660
C -0.676 2.332 3.251
F 0.444 2.254 3.989
C -1.022 0.022 0.258
H 2.505 -3.420 -2.283
H -0.225 1.854 -3.608
C -0.008 1.545 -2.584
H 1.953 -2.404 0.576
H 0.652 2.310 -2.164
C -2.234 0.521 3.611
C -1.310 1.549 -1.786
C 1.686 -2.708 -2.177
H 3.539 -2.584 -0.156
H 3.050 -1.030 0.533
H 2.972 -1.024 -1.952
C 0.738 0.216 -2.631
H -0.171 1.971 -0.010
N -1.149 1.041 2.845
F -3.329 1.296 3.432
H 1.340 -2.448 -3.176
H -0.884 -1.304 -1.391
S -0.237 0.006 1.900
H -1.977 0.753 -2.127
O 1.052 0.598 1.792
F -1.953 0.589 4.933
H -1.453 2.812 3.840
C -1.095 1.456 -0.272
C 2.151 -1.485 -1.392
H -2.414 -1.854 0.654
SMILES: CC(C)[C@H]1CCCC[C@](S)(S(=O)(=O)N(C(F)F)C(F)F)C1